**Tautomeric equilibria (calculated, gas phase, 298.15 K, ±2 kJ/mol)**

tautomer A: tautomer B; ΔH (A to B) (kJ/mol); ΔG (A to B) (kJ/mol)
CC(=O)NC(C)CC=O: C=C(O)NC(C)CC=O; 104.3; 110.8
CC(=O)NC(C)CC=O: C=C(O)NC(C)C=CO; 133.2; 137.8
CC(=O)NC(C)CC=O: CC(O)=NC(C)C=CO; 85.9; 89.9
CC(=O)NC(C)CC=O: CC(=O)NC(C)C=CO; 17.0; 20.4
CC(=O)NC(CC=O)COC(C)=O: CC(=O)OCC(C=CO)N=C(C)O; 98.6; 97.2
CC(=O)NC(CC=O)COC(C)=O: C=C(O)NC(C=CO)COC(=C)O; 264.8; 268.1
CC(=O)NC(CC=O)COC(C)=O: CC(=O)OCC(CC=O)N=C(C)O; 48.5; 55.7
CC(=O)NC(CC=O)COC(C)=O: C=C(O)NC(C=CO)COC(C)=O; 139.3; 143.1
CC(=O)NCC(C#N)CC=O: CC(O)=NCC(C#N)CC=O; 62.3; 60.1
CC(=O)NCC(C#N)CC=O: C=C(O)NCC(C#N)C=CO; 148.8; 153.1
CC(=O)NCC(C#N)CC=O: CC(O)=NCC(C#N)C=CO; 85.1; 88.3
CC(=O)NCC(C#N)CC=O: C=C(O)NCC(C#N)CC=O; 113.7; 114.3
CC(=O)NCC(C)CC=O: C=C(O)NCC(C)CC=O; 105.3; 108.1
CC(=O)NCC(C)CC=O: C=C(O)NCC(C)C=CO; 141.0; 149.8
CC(=O)NCC(C)CC=O: CC(O)=NCC(C)CC=O; 50.2; 57.0
CC(=O)NCC(C)CC=O: CC(O)=NCC(C)C=CO; 83.0; 85.7
CC(=O)NCC(CC=O)C(C)C: C=C(O)NCC(CC=O)C(C)C; 108.5; 110.5
CC(=O)NCC(CC=O)C(C)C: C=C(O)NCC(C=CO)C(C)C; 140.9; 147.7
CC(=O)NCC(CC=O)C(C)C: CC(O)=NCC(C=CO)C(C)C; 75.1; 78.9
CC(=O)NCC(CC=O)C(C)C: CC(=O)NCC(C=CO)C(C)C; 37.6; 35.4
CC(=O)NCCCC=O: C=C(O)NCCC=CO; 136.2; 139.6
CC(=O)NCCCC=O: C=C(O)NCCCC=O; 110.2; 112.3
CC(=O)NCCCC=O: CC(O)=NCCCC=O; 53.2; 58.2
CC(=O)NCCCC=O: CC(O)=NCCC=CO; 88.4; 90.8